Electron affinities of radicals (calculated, gas phase, 298.15 K, from a machine-learned potential, ±0.5 kcal/mol)

| radical | anion | electron affinity (kcal/mol) |
| --- | --- | --- |
| [C]#CCCN(C=O)CC(F)F | [C-]#CCCN(C=O)CC(F)F | 80.6 |
| [CH2]S(=O)(=O)c1cocc1N | [CH2-]S(=O)(=O)c1cocc1N | 55.7 |
| CS(=O)(=O)c1cocc1[NH] | CS(=O)(=O)c1cocc1[NH-] | 45.8 |
| CSC1=C[N]C(F)=N1 | CSc1c[n-]c(F)n1 | 60.8 |
| Cc1ccc(-c2ncccc2[CH]C(=O)O)cc1 | Cc1ccc(-c2ncccc2[CH-]C(=O)O)cc1 | 53.7 |
| Cc1ccc(-c2ncccc2CC([O])=O)cc1 | Cc1ccc(-c2ncccc2CC(=O)[O-])cc1 | 88.2 |